## Bond dissociation enthalpies (computed, isolated molecules, 298.15 K, from a machine-learned potential, ±0.5 kcal/mol)

### N#CCC(=O)OCC(F)(F)F

bond: radicals formed | bond dissociation enthalpy (kcal/mol)
C-C: [CH2]C#N + O=[C]OCC(F)(F)F | 83.3
C-O: N#CCC([O])=O + [CH2]C(F)(F)F | 89.0
C-H: N#C[CH]C(=O)OCC(F)(F)F + [H] (hydrogen atom) | 91.1
C-C: [CH2]OC(=O)CC#N + F[C](F)F | 96.1
C-O: N#CC[C]=O + [O]CC(F)(F)F | 99.6
C-H: N#CCC(=O)O[CH]C(F)(F)F + [H] (hydrogen atom) | 100.8
C-C: [C]#N + [CH2]C(=O)OCC(F)(F)F | 112.0
C-F: N#CCC(=O)OC[C](F)F + [F] (fluorine atom) | 126.5

### COC1CCC=CC1CCl

C-C: COC1[CH]C=CCC1 + [CH2]Cl | 74.7
C-H: COC1CCC=C[C]1CCl + [H] (hydrogen atom) | 83.4
C-H: COC1C[CH]C=CC1CCl + [H] (hydrogen atom) | 84.1
C-O: [CH3] (methyl radical) + [O]C1CCC=CC1CCl | 84.3
C-Cl: [CH2]C1C=CCCC1OC + [Cl] (chlorine atom) | 86.0
C-O: C[O] (methoxy radical) + ClCC1[CH]CCC=C1 | 87.3
C-H: [CH2]OC1CCC=CC1CCl + [H] (hydrogen atom) | 95.6
C-H: CO[C]1CCC=CC1CCl + [H] (hydrogen atom) | 96.2
C-H: COC1CCC=CC1[CH]Cl + [H] (hydrogen atom) | 98.4
C-H: COC1[CH]CC=CC1CCl + [H] (hydrogen atom) | 99.6
C-H: COC1CC[C]=CC1CCl + [H] (hydrogen atom) | 110.0
C-H: COC1CCC=[C]C1CCl + [H] (hydrogen atom) | 110.3

### O=C=CS

S-H: O=C=C[S] + [H] (hydrogen atom) | 73.0
C-S: [CH]=C=O + [SH] (sulfanyl radical) | 77.2
C-H: O=C=[C]S + [H] (hydrogen atom) | 90.7

### C=CCC(=O)C=CNC(C)=O

C-C: [CH2]C=C (allyl radical) + CC(=O)NC=C[C]=O | 71.6
C-H: C=C[CH]C(=O)C=CNC(C)=O + [H] (hydrogen atom) | 86.4
C-N: C=CCC(=O)C=C[NH] + C[C]=O (acetyl radical) | 88.1
C-C: C=CCC(=O)C=CN[C]=O + [CH3] (methyl radical) | 91.0
C-C: [CH]=C (vinyl radical) + [CH2]C(=O)C=CNC(C)=O | 93.8
C-H: [CH2]C(=O)NC=CC(=O)CC=C + [H] (hydrogen atom) | 97.7
N-H: C=CCC(=O)C=C[N]C(C)=O + [H] (hydrogen atom) | 102.2
C-C: C=CC[C]=O + [CH]=CNC(C)=O | 104.7
C-H: C=[C]CC(=O)C=CNC(C)=O + [H] (hydrogen atom) | 108.5
C-H: [CH]=CCC(=O)C=CNC(C)=O + [H] (hydrogen atom) | 111.8
C-H: C=CCC(=O)C=[C]NC(C)=O + [H] (hydrogen atom) | 112.4
C-H: C=CCC(=O)[C]=CNC(C)=O + [H] (hydrogen atom) | 114.8
C-N: [CH]=CC(=O)CC=C + CC([NH])=O | 117.5

### C=CC(=C)c1ccc(F)cc1

C-H: C=[C]C(=C)c1ccc(F)cc1 + [H] (hydrogen atom) | 100.7
C-C: C=[C]C=C + Fc1cc[c]cc1 | 105.3
C-C: [CH]=C (vinyl radical) + C=[C]c1ccc(F)cc1 | 106.5
C-H: [CH]=CC(=C)c1ccc(F)cc1 + [H] (hydrogen atom) | 110.8
C-H: [CH]=C(C=C)c1ccc(F)cc1 + [H] (hydrogen atom) | 112.2
C-H: C=CC(=C)c1[c]cc(F)cc1 + [H] (hydrogen atom) | 113.5
C-H: C=CC(=C)c1c[c]c(F)cc1 + [H] (hydrogen atom) | 115.1
C-F: C=CC(=C)c1cc[c]cc1 + [F] (fluorine atom) | 126.6

### C#Cc1cnc(C(F)(F)F)cn1

C-C: C#Cc1cn[c]cn1 + F[C](F)F | 103.3
C-H: C#Cc1cnc(C(F)(F)F)[c]n1 + [H] (hydrogen atom) | 108.7
C-H: C#Cc1[c]nc(C(F)(F)F)cn1 + [H] (hydrogen atom) | 109.1
C-F: C#Cc1cnc([C](F)F)cn1 + [F] (fluorine atom) | 116.2
C-C: [C]#C + FC(F)(F)c1cn[c]cn1 | 133.3
C-H: [C]#Cc1cnc(C(F)(F)F)cn1 + [H] (hydrogen atom) | 134.1

### COc1oc(SC)cc1S

C-O: [CH3] (methyl radical) + CSc1cc(S)c([O])o1 | 37.3
C-S: COc1oc([S])cc1S + [CH3] (methyl radical) | 56.0
S-H: COc1oc(SC)cc1[S] + [H] (hydrogen atom) | 73.5
C-S: COc1[c]cc(SC)o1 + [SH] (sulfanyl radical) | 93.7
C-S: COc1o[c]cc1S + C[S] | 94.4
C-H: [CH2]Sc1cc(S)c(OC)o1 + [H] (hydrogen atom) | 95.8
C-H: [CH2]Oc1oc(SC)cc1S + [H] (hydrogen atom) | 98.7
C-O: C[O] (methoxy radical) + CSc1cc(S)[c]o1 | 108.8
C-H: COc1oc(SC)[c]c1S + [H] (hydrogen atom) | 120.5

### CCC1CN(N)CCO1

N-N: CCC1C[N]CCO1 + [NH2] (amino radical) | 63.7
N-H: CCC1CN([NH])CCO1 + [H] (hydrogen atom) | 81.8
C-C: [CH2]C (ethyl radical) + NN1C[CH]OCC1 | 88.5
C-C: [CH3] (methyl radical) + [CH2]C1CN(N)CCO1 | 90.7
C-H: CCC1[CH]N(N)CCO1 + [H] (hydrogen atom) | 93.9
C-H: CCC1CN(N)[CH]CO1 + [H] (hydrogen atom) | 94.0
C-H: CC[C]1CN(N)CCO1 + [H] (hydrogen atom) | 96.0
C-H: CCC1CN(N)C[CH]O1 + [H] (hydrogen atom) | 96.9
C-H: C[CH]C1CN(N)CCO1 + [H] (hydrogen atom) | 100.0
C-H: [CH2]CC1CN(N)CCO1 + [H] (hydrogen atom) | 101.5